A distorted molecule: calculated positions (Å), relaxed positions (Å), forces (eV/Å, ±0.009) and work on the way back, half of force times distance (eV); atoms in the order of the SMILES, hydrogens last

## COC=C=CCB(O)O

| atom | x (Å) | y (Å) | z (Å) | x0 (Å) | y0 (Å) | z0 (Å) | Fx (eV/Å) | Fy (eV/Å) | Fz (eV/Å) | work (eV) |
| --- | --- | --- | --- | --- | --- | --- | --- | --- | --- | --- |
| C1 | -0.89 | 1.64 | -2.62 | -0.83 | 1.67 | -2.61 | 1.67 | 0.50 | 1.56 | 0.07 |
| O2 | -1.46 | 0.30 | -2.65 | -1.43 | 0.40 | -2.70 | -0.36 | 3.61 | -1.83 | 0.22 |
| C3 | -0.96 | -0.53 | -1.75 | -0.95 | -0.51 | -1.81 | -3.21 | -1.84 | -3.37 | 0.07 |
| C4 | -0.10 | -0.23 | -0.91 | -0.01 | -0.31 | -0.92 | 7.27 | 0.74 | 6.70 | 0.26 |
| C5 | 0.92 | -0.07 | 0.03 | 0.92 | -0.11 | -0.01 | -1.43 | -0.25 | -2.65 | 0.06 |
| C6 | 0.66 | 0.38 | 1.43 | 0.65 | 0.31 | 1.41 | 0.15 | -2.88 | -0.08 | 0.10 |
| B7 | 0.58 | -0.89 | 2.44 | 0.52 | -0.92 | 2.40 | -0.94 | 0.04 | -1.68 | 0.06 |
| O8 | 0.71 | -0.77 | 3.75 | 0.72 | -0.72 | 3.73 | 0.61 | 0.80 | 1.72 | 0.01 |
| O9 | 0.19 | -2.15 | 2.06 | 0.17 | -2.17 | 1.97 | -0.57 | -0.09 | -3.96 | 0.18 |
| H10 | -1.32 | 2.30 | -3.39 | -1.30 | 2.29 | -3.36 | -0.32 | -0.69 | 0.47 | 0.01 |
| H11 | 0.24 | 1.65 | -2.79 | 0.25 | 1.61 | -2.80 | -1.30 | -0.56 | -0.13 | 0.01 |
| H12 | -0.92 | 2.12 | -1.56 | -0.98 | 2.10 | -1.61 | -0.64 | -0.87 | -1.77 | 0.07 |
| H13 | -1.44 | -1.46 | -2.02 | -1.45 | -1.47 | -1.92 | 0.30 | -0.68 | 0.96 | 0.05 |
| H14 | 2.03 | -0.25 | -0.20 | 1.95 | -0.31 | -0.27 | -1.84 | 0.12 | -0.11 | 0.07 |
| H15 | 1.39 | 1.04 | 1.77 | 1.43 | 0.98 | 1.77 | 1.49 | 1.24 | 0.59 | -0.01 |
| H16 | -0.25 | 0.88 | 1.48 | -0.29 | 0.86 | 1.46 | -1.58 | 0.74 | 0.16 | 0.02 |
| H17 | 0.53 | -1.60 | 4.18 | 0.58 | -1.52 | 4.24 | -0.01 | -0.08 | 0.16 | 0.00 |
| H18 | -0.01 | -2.18 | 1.03 | 0.06 | -2.19 | 1.02 | 0.73 | 0.15 | 3.26 | 0.01 |

Sum of the work: 1.26 eV. Energy above the relaxed shape: 1.32 eV